**Geometry and vibrations, computed (isolated molecules, Å, at the energy minimum)**

CO[C@@](O)(CC=O)NC(C)=O, C6H11NO4:

22
CO[C@@](O)(CC=O)NC(C)=O C6H11NO4
C 0.760 2.198 0.310
O 0.032 1.566 -0.731
C -0.765 0.484 -0.319
O -1.712 0.839 0.612
C -1.476 0.040 -1.594
C -0.490 -0.271 -2.692
O 0.324 -1.165 -2.605
N 0.073 -0.606 0.176
C 0.332 -0.874 1.474
C 1.266 -2.026 1.730
O -0.145 -0.223 2.403
H 0.091 2.571 1.084
H 1.286 3.028 -0.150
H 1.485 1.514 0.754
H -1.340 0.641 1.496
H -2.142 0.848 -1.885
H -2.062 -0.850 -1.369
H -0.528 0.351 -3.598
H 0.507 -1.167 -0.542
H 1.431 -2.638 0.847
H 2.219 -1.626 2.069
H 0.853 -2.633 2.531

Vibrational wavenumbers, cm⁻¹: 46, 58, 76, 95, 99, 121, 155, 213, 253, 280, 342, 362, 387, 482, 533, 564, 601, 635, 654, 679, 749, 844, 887, 934, 977, 1002, 1040, 1064, 1094, 1112, 1169, 1181, 1192, 1231, 1243, 1308, 1356, 1410, 1424, 1472, 1475, 1476, 1486, 1504, 1509, 1515, 1584, 1712, 1761, 2986, 3036, 3060, 3086, 3112, 3141, 3152, 3158, 3160, 3463, 3571
Zero-point energy: 4.852 eV
Entropy at 298.15 K (vibrations below 60 cm^-1 counted as 60): 462.2 J/(mol K)
Rotational constants (GHz): 1.438, 0.917, 0.728

CC(C)c1cc2ccccc2o1, C11H12O:

24
CC(C)c1cc2ccccc2o1 C11H12O
C -0.640 0.094 -3.008
C -0.494 1.156 -1.918
C -1.829 1.850 -1.648
C 0.062 0.565 -0.670
C 1.196 0.798 0.031
C 1.172 -0.100 1.158
C 2.010 -0.368 2.243
C 1.621 -1.344 3.149
C 0.420 -2.049 2.990
C -0.427 -1.798 1.918
C -0.018 -0.820 1.029
O -0.700 -0.419 -0.083
H -1.351 -0.671 -2.695
H -1.008 0.546 -3.928
H 0.313 -0.390 -3.215
H 0.233 1.902 -2.247
H -2.563 1.129 -1.289
H -1.721 2.630 -0.897
H -2.212 2.300 -2.564
H 1.952 1.519 -0.225
H 2.938 0.170 2.375
H 2.254 -1.567 3.996
H 0.148 -2.802 3.716
H -1.357 -2.330 1.783

Vibrational wavenumbers, cm⁻¹: 47, 82, 150, 209, 226, 253, 255, 289, 389, 397, 453, 480, 550, 583, 621, 662, 702, 752, 765, 811, 818, 865, 888, 905, 936, 947, 965, 976, 987, 1029, 1071, 1126, 1138, 1143, 1167, 1196, 1224, 1285, 1309, 1332, 1341, 1360, 1387, 1402, 1422, 1493, 1495, 1499, 1509, 1509, 1519, 1633, 1650, 1662, 3039, 3041, 3053, 3118, 3122, 3123, 3126, 3184, 3195, 3205, 3216, 3256
Zero-point energy: 5.489 eV
Entropy at 298.15 K (vibrations below 60 cm^-1 counted as 60): 416.6 J/(mol K)
Rotational constants (GHz): 2.582, 0.558, 0.509

COC(=O)[C@H]1CC[C@@H](C)CC1, C9H16O2:

27
COC(=O)[C@H]1CC[C@@H](C)CC1 C9H16O2
C -3.253 0.600 1.795
O -2.076 -0.200 1.652
C -1.729 -0.457 0.378
O -2.362 -0.048 -0.564
C -0.496 -1.334 0.302
C -0.011 -1.475 -1.139
C 0.620 -0.186 -1.660
C 1.738 0.320 -0.751
C 2.323 1.623 -1.272
C 1.219 0.478 0.676
C 0.629 -0.822 1.208
H -3.113 1.566 1.318
H -3.399 0.716 2.863
H -4.107 0.102 1.343
H -0.821 -2.310 0.674
H 0.732 -2.276 -1.164
H -0.838 -1.773 -1.781
H 1.009 -0.349 -2.667
H -0.151 0.585 -1.738
H 2.531 -0.437 -0.733
H 3.132 1.977 -0.633
H 2.716 1.504 -2.282
H 1.555 2.399 -1.302
H 0.453 1.263 0.688
H 2.024 0.817 1.330
H 0.263 -0.696 2.225
H 1.411 -1.585 1.235

Vibrational wavenumbers, cm⁻¹: 31, 72, 135, 153, 170, 209, 234, 254, 302, 343, 354, 407, 425, 454, 501, 575, 628, 776, 798, 812, 853, 895, 904, 950, 976, 986, 997, 1037, 1065, 1103, 1114, 1133, 1156, 1180, 1186, 1216, 1236, 1243, 1258, 1299, 1327, 1336, 1344, 1374, 1384, 1389, 1399, 1412, 1416, 1477, 1482, 1490, 1496, 1498, 1503, 1506, 1507, 1509, 1786, 2990, 3005, 3025, 3028, 3032, 3033, 3042, 3064, 3065, 3077, 3099, 3100, 3106, 3108, 3145, 3177
Zero-point energy: 6.580 eV
Entropy at 298.15 K (vibrations below 60 cm^-1 counted as 60): 434.1 J/(mol K)
Rotational constants (GHz): 1.899, 0.702, 0.671

NS(=O)(=O)c1cnc(/C=N/O)c(Sc2ncccc2S)c1, C11H10N4O3S3:

31
NS(=O)(=O)c1cnc(/C=N/O)c(Sc2ncccc2S)c1 C11H10N4O3S3
N -0.755 -3.072 3.623
S 0.852 -2.799 3.454
O 1.226 -1.838 4.440
O 1.491 -4.067 3.331
C 0.975 -2.007 1.886
C 1.179 -2.756 0.735
N 1.276 -2.198 -0.467
C 1.185 -0.863 -0.583
C 1.345 -0.431 -1.976
N 1.297 0.796 -2.326
O 1.484 0.932 -3.694
C 0.971 -0.030 0.537
S 0.899 1.732 0.490
C -0.568 1.957 -0.486
N -1.566 1.110 -0.265
C -2.699 1.269 -0.950
C -2.887 2.291 -1.870
C -1.835 3.160 -2.115
C -0.635 2.997 -1.427
S 0.697 4.082 -1.801
C 0.870 -0.628 1.787
H -0.971 -4.057 3.645
H -1.147 -2.552 4.394
H 1.283 -3.831 0.789
H 1.511 -1.224 -2.698
H 1.394 1.883 -3.819
H -3.483 0.553 -0.745
H -3.825 2.393 -2.395
H -1.926 3.945 -2.853
H 1.650 3.276 -1.309
H 0.713 -0.022 2.668

Vibrational wavenumbers, cm⁻¹: 15, 20, 37, 51, 61, 104, 110, 118, 148, 153, 175, 188, 202, 232, 254, 268, 277, 297, 329, 368, 391, 413, 422, 435, 447, 462, 490, 496, 502, 508, 523, 542, 556, 611, 621, 658, 674, 749, 775, 779, 793, 804, 889, 930, 940, 945, 952, 966, 974, 991, 1006, 1061, 1081, 1087, 1092, 1142, 1151, 1169, 1199, 1220, 1248, 1254, 1273, 1293, 1297, 1404, 1421, 1427, 1434, 1465, 1481, 1578, 1589, 1596, 1608, 1614, 1675, 2663, 3150, 3183, 3188, 3200, 3209, 3214, 3544, 3663, 3784
Zero-point energy: 5.722 eV
Entropy at 298.15 K (vibrations below 60 cm^-1 counted as 60): 614.7 J/(mol K)
Rotational constants (GHz): 0.514, 0.134, 0.126

NS(=O)(=O)c1cnc(/C=N\O)c(Sc2ncccc2S)c1, C11H10N4O3S3:

31
NS(=O)(=O)c1cnc(/C=N\O)c(Sc2ncccc2S)c1 C11H10N4O3S3
N 0.464 -0.790 -4.982
S -0.141 0.477 -4.140
O 0.468 1.667 -4.637
O -1.554 0.300 -4.078
C 0.484 0.226 -2.513
C 1.648 0.856 -2.109
N 2.160 0.685 -0.890
C 1.533 -0.112 -0.010
C 2.153 -0.292 1.301
N 3.223 0.250 1.781
O 3.913 1.133 1.010
C 0.317 -0.751 -0.340
S -0.549 -1.806 0.781
C -1.146 -0.608 1.946
N -0.814 0.662 1.778
C -1.244 1.549 2.682
C -2.030 1.203 3.769
C -2.399 -0.128 3.920
C -1.954 -1.068 2.999
S -2.349 -2.772 3.225
C -0.204 -0.577 -1.610
H -0.268 -1.370 -5.366
H 1.155 -0.506 -5.660
H 2.179 1.520 -2.778
H 1.677 -0.977 1.987
H 3.458 1.194 0.140
H -0.940 2.574 2.517
H -2.356 1.954 4.472
H -3.032 -0.444 4.737
H -2.709 -3.014 1.957
H -1.143 -1.035 -1.888

Vibrational wavenumbers, cm⁻¹: 18, 22, 26, 40, 73, 101, 106, 128, 141, 149, 174, 190, 204, 235, 244, 264, 285, 329, 346, 370, 390, 419, 439, 447, 462, 465, 485, 517, 519, 544, 558, 585, 617, 656, 665, 704, 744, 776, 776, 803, 835, 849, 889, 895, 921, 942, 948, 966, 973, 994, 1000, 1061, 1079, 1086, 1089, 1146, 1149, 1172, 1203, 1223, 1251, 1257, 1280, 1302, 1372, 1401, 1420, 1423, 1459, 1468, 1548, 1589, 1594, 1598, 1608, 1616, 1636, 2678, 3188, 3196, 3205, 3205, 3210, 3218, 3336, 3544, 3663
Zero-point energy: 5.747 eV
Entropy at 298.15 K (vibrations below 60 cm^-1 counted as 60): 609.8 J/(mol K)
Rotational constants (GHz): 0.366, 0.145, 0.123